# Computed geometry (gas phase, Å, at the energy minimum)

13
C2H8OSSi
Si 1.557 0.983 1.371
H 0.721 1.152 -1.443
O 0.189 0.699 0.511
H 1.128 1.281 2.743
H 2.304 2.121 0.797
C -1.907 -1.282 -0.615
H 2.439 -0.203 1.350
H -1.264 -2.132 -0.835
S -1.394 0.166 -1.553
C 0.242 0.361 -0.860
H 0.802 -0.569 -0.994
H -1.893 -1.062 0.448
H -2.924 -1.516 -0.921
SMILES: CSCO[SiH3]

40
C15H19N3O2S
S -1.312 1.875 -4.338
H -0.474 2.890 2.415
C 4.077 -2.096 0.317
H 0.261 0.987 -0.588
C -1.564 0.282 0.319
C 2.597 -0.242 -1.002
O -0.431 -0.664 -1.596
H -1.686 -1.897 0.498
H 0.248 -1.532 0.880
H -2.474 1.688 1.643
H -2.031 -1.843 2.862
H -1.353 3.664 0.471
C -0.910 1.474 -2.730
C -0.439 2.286 1.505
C -0.765 0.110 -2.657
O -0.576 3.115 0.351
C 2.760 -1.909 0.698
N 3.871 -0.408 -1.363
N -1.304 0.331 -4.905
H -0.806 2.215 -1.953
H -2.177 0.751 -0.449
C -2.293 -0.909 2.369
H 4.696 -2.830 0.813
H 5.622 -1.432 -1.032
H -1.614 0.705 3.690
C 1.989 -0.956 0.035
H 2.328 -2.489 1.504
H 2.041 0.488 -1.576
N 0.673 -0.724 0.454
H -0.944 -1.553 -4.108
C 4.595 -1.319 -0.713
H -3.233 -1.120 0.407
C -1.353 0.242 2.739
C -1.495 1.201 1.558
H -0.320 -0.102 2.805
H -3.307 -0.657 2.681
C -0.215 0.035 -0.351
C -1.002 -0.490 -3.924
C -2.236 -1.015 0.829
H 0.556 1.847 1.443
SMILES: OC[C@@H]1CCC[C@@H]1[C@@H](Nc1cccnc1)Oc1cnsc1